# Electron affinities of radicals (computed, gas phase, 298.15 K, ±1.9 kJ/mol)

radical,anion,electron affinity (kJ/mol)
C#CCC(=O)NC[NH],C#CCC(=O)NC[NH-],146.3
C#C[CH]C(=O)NCN(C)C,C#C[CH-]C(=O)NCN(C)C,197.6
C#C[CH]C(=O)NCN,C#C[CH-]C(=O)NCN,198.3
C#CCC(=O)[N]CN(C)C,C#CCC(=O)[N-]CN(C)C,284.7
C#CCC(=O)[N]CN,C#CCC(=O)[N-]CN,290.7
[C]#CCC(=O)NCN(C)C,[C-]#CCC(=O)NCN(C)C,342.1
[C]#CCC(=O)NCN,[C-]#CCC(=O)NCN,342.6